# Reaction enthalpies from bond strengths, computed (isolated molecules, 298.15 K, bond dissociation enthalpies in kcal/mol, ±0.5 kcal/mol)

NCCNS(=O)(=O)CO + [H][H] -> CS(=O)(=O)NCCN + O: ΔH -21.3 kcal/mol
  broken: C-O in NCCNS(=O)(=O)CO 97.0, H-H in [H][H] 104.1
  formed: C-H in CS(=O)(=O)NCCN 103.8, O-H in O 118.6

NCCNS(=O)(=O)CS + N -> NCCNS(=O)(=O)CN + S: ΔH 3.7 kcal/mol
  broken: C-S in NCCNS(=O)(=O)CS 76.6, N-H in N 107.2
  formed: C-N in NCCNS(=O)(=O)CN 89.2, S-H in S 90.9